Conformers, computed (isolated molecules, atoms numbered as in the SMILES, hydrogens last, ±0.4 kJ/mol)

**C=C[C@]1(NC(=O)N(C)[C@]2(C)CN[C@@H](OC)C2)CCC[C@@H](P(C)C)C1**

| conformer | shape | ΔE (kJ/mol) |
| --- | --- | --- |
| 1 | C1-C2-C3-N4 -102°; C2-C3-N4-C5 -56°; C3-N4-C5-O6 -10°; N4-C5-N7-C8 5°; C5-N7-C9-C10 179°; C2 on C3 axial; N4 on C3 equatorial; P21 on C20 equatorial | 0.00 |
| 2 | C1-C2-C3-N4 98°; C2-C3-N4-C5 60°; C3-N4-C5-O6 -7°; N4-C5-N7-C8 26°; C5-N7-C9-C10 -76°; C2 on C3 axial; N4 on C3 equatorial; P21 on C20 equatorial | 5.47 |
| 3 | C1-C2-C3-N4 -110°; C2-C3-N4-C5 -168°; C3-N4-C5-O6 2°; N4-C5-N7-C8 164°; C5-N7-C9-C10 -179°; hydrogen bond N4-H···N12 1.93 Å | 6.77 |
| 4 | C1-C2-C3-N4 103°; C2-C3-N4-C5 -63°; C3-N4-C5-O6 -10°; N4-C5-N7-C8 41°; C5-N7-C9-C10 176°; C2 on C3 axial; N4 on C3 equatorial; P21 on C20 equatorial | 7.64 |
| 5 | C1-C2-C3-N4 -106°; C2-C3-N4-C5 68°; C3-N4-C5-O6 -1°; N4-C5-N7-C8 44°; C5-N7-C9-C10 175°; C2 on C3 axial; N4 on C3 equatorial; P21 on C20 equatorial | 8.89 |

**C=C[C@]1(NC(=O)N(C)[C@@]2(C)CN[C@H](OC)C2)CCC[C@H](P(C)C)C1**

| conformer | shape | ΔE (kJ/mol) |
| --- | --- | --- |
| 1 | C1-C2-C3-N4 -10°; C2-C3-N4-C5 -69°; C3-N4-C5-O6 -2°; N4-C5-N7-C8 -37°; C5-N7-C9-C10 -167°; C2 on C3 equatorial; N4 on C3 axial; P21 on C20 equatorial; hydrogen bond N12-H···O6 2.22 Å | 0.00 |
| 2 | C1-C2-C3-N4 122°; C2-C3-N4-C5 57°; C3-N4-C5-O6 16°; N4-C5-N7-C8 -160°; C5-N7-C9-C10 -71°; C2 on C3 equatorial; N4 on C3 axial; P21 on C20 equatorial | 10.90 |
| 3 | C1-C2-C3-N4 -148°; C2-C3-N4-C5 66°; C3-N4-C5-O6 -10°; N4-C5-N7-C8 24°; C5-N7-C9-C10 -78° | 18.84 |
| 4 | C1-C2-C3-N4 112°; C2-C3-N4-C5 172°; C3-N4-C5-O6 -9°; N4-C5-N7-C8 24°; C5-N7-C9-C10 -71° | 24.77 |
| 5 | C1-C2-C3-N4 -121°; C2-C3-N4-C5 -64°; C3-N4-C5-O6 -7°; N4-C5-N7-C8 32°; C5-N7-C9-C10 168° | 31.24 |

**C#CC[C@](N)(O)C1CC1**

| conformer | shape | ΔE (kJ/mol) |
| --- | --- | --- |
| 1 | C2-C3-C4-N5 65°; C3-C4-N5-H13 -166°; C3-C4-O6-H15 54°; C3-C4-C7-C8 -74° | 0.00 |
| 2 | C2-C3-C4-N5 -62°; C3-C4-N5-H13 46°; C3-C4-O6-H15 87°; C3-C4-C7-C8 87° | 0.44 |
| 3 | C2-C3-C4-N5 -58°; C3-C4-N5-H13 -66°; C3-C4-O6-H15 -171°; C3-C4-C7-C8 -171° | 4.93 |
| 4 | C2-C3-C4-N5 59°; C3-C4-N5-H13 178°; C3-C4-O6-H15 -40°; C3-C4-C7-C8 158° | 7.10 |
| 5 | C2-C3-C4-N5 -61°; C3-C4-N5-H13 50°; C3-C4-O6-H15 77°; C3-C4-C7-C8 -88° | 8.76 |

**C=CCC[C@](O)(OC)c1ccc(N)cc1**

| conformer | shape | ΔE (kJ/mol) |
| --- | --- | --- |
| 1 | C1-C2-C3-C4 120°; C2-C3-C4-C5 -68°; C3-C4-C5-O6 67°; C4-C5-O6-H23 -51°; C4-C5-O7-C8 180° | 0.00 |
| 2 | C1-C2-C3-C4 117°; C2-C3-C4-C5 176°; C3-C4-C5-O6 -62°; C4-C5-O6-H23 -55°; C4-C5-O7-C8 -179° | 3.50 |
| 3 | C1-C2-C3-C4 118°; C2-C3-C4-C5 179°; C3-C4-C5-O6 176°; C4-C5-O6-H23 170°; C4-C5-O7-C8 56° | 4.59 |
| 4 | C1-C2-C3-C4 -119°; C2-C3-C4-C5 -178°; C3-C4-C5-O6 177°; C4-C5-O6-H23 171°; C4-C5-O7-C8 56° | 5.01 |
| 5 | C1-C2-C3-C4 -11°; C2-C3-C4-C5 -82°; C3-C4-C5-O6 63°; C4-C5-O6-H23 -40°; C4-C5-O7-C8 177° | 7.64 |

**NC[C@H]1NC[C@H]2CCC[C@H]2N1C(=O)N[C@H]1CC[C@@H](F)C1**

| conformer | shape | ΔE (kJ/mol) |
| --- | --- | --- |
| 1 | H21-N1-C2-C3 -53°; N1-C2-C3-N4 -170°; C10-N11-C12-O13 179°; N11-C12-N14-C15 166°; C12-N14-C15-C16 168° | 0.00 |
| 2 | H21-N1-C2-C3 154°; N1-C2-C3-N4 162°; C10-N11-C12-O13 -2°; N11-C12-N14-C15 -173°; C12-N14-C15-C16 169°; hydrogen bond N14-H···N1 2.01 Å | 5.13 |
| 3 | H21-N1-C2-C3 -177°; N1-C2-C3-N4 69°; C10-N11-C12-O13 -7°; N11-C12-N14-C15 -172°; C12-N14-C15-C16 74° | 5.22 |
| 4 | H21-N1-C2-C3 80°; N1-C2-C3-N4 67°; C10-N11-C12-O13 -167°; N11-C12-N14-C15 171°; C12-N14-C15-C16 79° | 9.17 |
| 5 | H21-N1-C2-C3 -167°; N1-C2-C3-N4 -179°; C10-N11-C12-O13 -9°; N11-C12-N14-C15 -177°; C12-N14-C15-C16 -64°; hydrogen bond N14-H···N1 2.14 Å | 9.76 |

**NC[C@H]1NC[C@H]2CCC[C@H]2N1C(=O)N[C@@H]1CC[C@H](F)C1**

| conformer | shape | ΔE (kJ/mol) |
| --- | --- | --- |
| 1 | H21-N1-C2-C3 -169°; N1-C2-C3-N4 63°; C10-N11-C12-O13 171°; N11-C12-N14-C15 -166°; C12-N14-C15-C16 -168° | 0.00 |
| 2 | H21-N1-C2-C3 -94°; N1-C2-C3-N4 54°; C10-N11-C12-O13 -4°; N11-C12-N14-C15 169°; C12-N14-C15-C16 -74° | 5.68 |
| 3 | H21-N1-C2-C3 -93°; N1-C2-C3-N4 157°; C10-N11-C12-O13 -11°; N11-C12-N14-C15 -177°; C12-N14-C15-C16 53°; hydrogen bond N14-H···N1 2.04 Å | 6.51 |
| 4 | H21-N1-C2-C3 -166°; N1-C2-C3-N4 -180°; C10-N11-C12-O13 -5°; N11-C12-N14-C15 -174°; C12-N14-C15-C16 -72°; hydrogen bond N14-H···N1 2.18 Å | 9.54 |
| 5 | H21-N1-C2-C3 66°; N1-C2-C3-N4 -176°; C10-N11-C12-O13 -174°; N11-C12-N14-C15 174°; C12-N14-C15-C16 61° | 10.15 |